Conformers, calculated (gas phase, atoms numbered as in the SMILES, hydrogens last, machine-learned potential, ±0.1 kcal/mol):

CS(=O)(=O)[C@@H]1CC[C@H](Br)[C@@H](C(=O)O)C1:

| conformer | shape | ΔE (kcal/mol) |
| --- | --- | --- |
| 1 | C1-S2-C5-C6 -171°; C8-C10-C11-O12 130°; C10-C11-O13-H25 -178°; S2 on C5 equatorial; Br9 on C8 axial; C11 on C10 axial | 0.00 |
| 2 | C1-S2-C5-C6 -172°; C8-C10-C11-O12 -8°; C10-C11-O13-H25 177°; S2 on C5 equatorial; Br9 on C8 axial; C11 on C10 axial | 0.56 |
| 3 | C1-S2-C5-C6 -64°; C8-C10-C11-O12 4°; C10-C11-O13-H25 179°; S2 on C5 equatorial; Br9 on C8 axial; C11 on C10 axial | 0.60 |
| 4 | C1-S2-C5-C6 -68°; C8-C10-C11-O12 119°; C10-C11-O13-H25 -179°; S2 on C5 equatorial; Br9 on C8 axial; C11 on C10 axial | 0.88 |
| 5 | C1-S2-C5-C6 -62°; C8-C10-C11-O12 32°; C10-C11-O13-H25 -176° | 4.85 |

CS(=O)(=O)[C@@H]1CC[C@H](Br)[C@H](C(=O)O)C1:

| conformer | shape | ΔE (kcal/mol) |
| --- | --- | --- |
| 1 | C1-S2-C5-C6 67°; C8-C10-C11-O12 -126°; C10-C11-O13-H25 -179°; S2 on C5 equatorial; Br9 on C8 axial; C11 on C10 equatorial | 0.00 |
| 2 | C1-S2-C5-C6 66°; C8-C10-C11-O12 51°; C10-C11-O13-H25 180°; S2 on C5 equatorial; Br9 on C8 axial; C11 on C10 equatorial | 0.76 |
| 3 | C1-S2-C5-C6 -61°; C8-C10-C11-O12 -128°; C10-C11-O13-H25 -179°; S2 on C5 equatorial; Br9 on C8 axial; C11 on C10 equatorial | 1.23 |
| 4 | C1-S2-C5-C6 -176°; C8-C10-C11-O12 47°; C10-C11-O13-H25 180°; S2 on C5 equatorial; Br9 on C8 axial; C11 on C10 equatorial | 1.46 |
| 5 | C1-S2-C5-C6 -61°; C8-C10-C11-O12 51°; C10-C11-O13-H25 180°; S2 on C5 equatorial; Br9 on C8 axial; C11 on C10 equatorial | 1.61 |

C#Cc1ccc(C(F)F)o1:

| conformer | shape | ΔE (kcal/mol) |
| --- | --- | --- |
| 1 | C5-C6-C7-F8 -121° | 0.00 |
| 2 | C5-C6-C7-F8 59° | 0.14 |

14
C#Cc1ccc(C(F)F)o1 conformer 1, 0.00 kcal/mol
C 0.354 0.982 3.508
C 0.404 0.642 2.352
C 0.479 0.244 0.998
C 1.532 -0.078 0.196
C 0.977 -0.395 -1.078
C -0.365 -0.241 -0.948
C -1.466 -0.426 -1.921
F -2.177 0.719 -2.074
F -2.340 -1.372 -1.495
O -0.694 0.148 0.306
H 0.305 1.282 4.525
H 2.566 -0.084 0.489
H 1.500 -0.696 -1.968
H -1.076 -0.725 -2.892

14
C#Cc1ccc(C(F)F)o1 conformer 2, 0.14 kcal/mol
C -2.182 1.054 -2.767
C -1.346 0.723 -1.964
C -0.353 0.337 -1.036
C 0.999 0.196 -1.145
C 1.464 -0.226 0.134
C 0.361 -0.308 0.920
C 0.146 -0.676 2.342
F 0.854 0.143 3.162
F 0.589 -1.937 2.585
O -0.758 0.030 0.230
H -2.919 1.346 -3.474
H 1.578 0.373 -2.033
H 2.474 -0.439 0.432
H -0.906 -0.617 2.613

C=C(C)[C@@H](N)C(=O)NCC(C)=O:

| conformer | shape | ΔE (kcal/mol) |
| --- | --- | --- |
| 1 | C1-C2-C4-N5 -20°; C2-C4-N5-H19 -48°; C2-C4-C6-O7 77°; C4-C6-N8-C9 176°; C6-N8-C9-C10 179° | 0.00 |
| 2 | C1-C2-C4-N5 -19°; C2-C4-N5-H19 -48°; C2-C4-C6-O7 79°; C4-C6-N8-C9 174°; C6-N8-C9-C10 -91° | 0.47 |
| 3 | C1-C2-C4-N5 119°; C2-C4-N5-H19 -48°; C2-C4-C6-O7 75°; C4-C6-N8-C9 180°; C6-N8-C9-C10 169° | 0.95 |
| 4 | C1-C2-C4-N5 117°; C2-C4-N5-H19 90°; C2-C4-C6-O7 -101°; C4-C6-N8-C9 -177°; C6-N8-C9-C10 179° | 1.17 |
| 5 | C1-C2-C4-N5 124°; C2-C4-N5-H19 -51°; C2-C4-C6-O7 85°; C4-C6-N8-C9 -163°; C6-N8-C9-C10 75°; hydrogen bond N8-H···N5 2.15 Å | 1.23 |

COC(=O)[C@@H]1COC(=O)[C@@H]1C(F)(F)F:

| conformer | shape | ΔE (kcal/mol) |
| --- | --- | --- |
| 1 | C1-O2-C3-O4 4°; O2-C3-C5-C6 -165°; C8-C10-C11-F12 -56° | 0.00 |
| 2 | C1-O2-C3-O4 -4°; O2-C3-C5-C6 25°; C8-C10-C11-F12 65° | 1.11 |
| 3 | C1-O2-C3-O4 5°; O2-C3-C5-C6 -156°; C8-C10-C11-F12 -178° | 1.12 |
| 4 | C1-O2-C3-O4 -4°; O2-C3-C5-C6 43°; C8-C10-C11-F12 65° | 1.32 |

COC(=O)[C@@H]1COC(=O)[C@H]1C(F)(F)F:

| conformer | shape | ΔE (kcal/mol) |
| --- | --- | --- |
| 1 | C1-O2-C3-O4 1°; O2-C3-C5-C6 -95°; C8-C10-C11-F12 -69° | 0.00 |
| 2 | C1-O2-C3-O4 0°; O2-C3-C5-C6 -62°; C8-C10-C11-F12 59° | 0.42 |
| 3 | C1-O2-C3-O4 -1°; O2-C3-C5-C6 163°; C8-C10-C11-F12 -63° | 0.89 |
| 4 | C1-O2-C3-O4 -1°; O2-C3-C5-C6 83°; C8-C10-C11-F12 -68° | 1.18 |